Distorted molecules: calculated positions (Å), displacements from the relaxed shape (Å), forces (eV/Å, ±0.009) and work on the way back, half of force times distance (eV); atoms in the order of the SMILES, hydrogens last

C[S@](=O)[C@H]1NC(=O)[C@@H]1c1ccncc1:

atom x y z dx dy dz Fx Fy Fz work
C1 -0.911 1.765 2.295 -0.032 0.005 0.044 -0.868 1.996 -1.294 0.010
S2 -2.445 1.392 1.132 -0.146 0.023 -0.090 1.175 -2.496 3.778 0.284
O3 -3.429 0.699 2.095 -0.090 -0.097 -0.011 0.975 1.500 -1.716 0.107
C4 -1.483 -0.026 0.526 0.025 0.018 0.119 -3.202 3.350 -8.531 0.517
N5 -2.371 -0.706 -0.559 0.027 -0.013 -0.027 1.592 0.816 -0.324 -0.021
C6 -1.612 -0.318 -1.701 0.037 0.092 -0.054 -1.141 -2.468 0.860 0.158
O7 -1.777 -0.658 -2.868 0.005 0.002 -0.059 0.641 1.347 2.071 0.058
C8 -0.569 0.388 -0.785 0.019 0.061 0.004 1.462 -8.882 1.923 0.253
C9 0.930 -0.122 -0.822 0.130 0.105 -0.048 -6.594 -7.415 -0.115 0.815
C10 1.984 0.675 -0.706 0.075 0.065 0.025 0.173 1.169 -0.178 -0.042
C11 3.145 0.055 -0.605 -0.035 0.008 0.078 6.383 -0.725 -0.779 0.145
N12 3.388 -1.462 -0.709 -0.020 -0.195 -0.029 14.771 15.567 1.829 1.692
C13 2.446 -2.059 -0.767 0.109 0.005 -0.036 -15.202 -12.602 -1.479 0.833
C14 1.072 -1.666 -0.867 0.043 -0.065 -0.089 2.241 6.436 0.690 0.192
H15 -0.017 1.989 1.669 0.007 -0.012 0.050 -0.692 0.094 0.238 -0.003
H16 -0.678 0.875 2.861 -0.012 -0.030 -0.027 -0.545 -0.016 0.419 0.002
H17 -1.243 2.697 2.849 -0.093 0.077 -0.008 0.666 -1.439 -0.264 0.085
H18 -1.074 -0.630 1.173 0.008 0.068 0.002 1.928 -3.049 3.715 0.092
H19 -3.295 -1.123 -0.549 0.012 -0.015 -0.146 0.160 0.102 0.367 0.027
H20 -0.578 1.286 -0.996 0.010 -0.112 0.003 -0.100 9.127 -1.535 0.514
H21 1.835 1.732 -0.788 0.042 0.047 -0.047 0.402 0.514 0.268 -0.014
H22 4.082 0.839 -0.627 0.027 0.156 0.021 -1.880 -2.827 0.267 0.243
H23 2.653 -3.174 -0.804 0.116 -0.047 -0.064 -0.785 0.668 -0.024 0.060
H24 0.323 -2.381 -0.821 0.114 -0.077 0.010 -1.562 -0.768 -0.187 0.060

Sum of the work: 6.069 eV. Energy above the relaxed shape: 5.795 eV

C=C(C)/C=C\OC(F)(F)F:

atom x y z dx dy dz Fx Fy Fz work
C1 2.498 0.000 1.337 0.000 0.000 0.000 -0.030 -0.005 0.037 0.000
C2 1.241 -0.008 0.866 0.000 0.000 0.000 -0.294 -0.238 -0.020 0.000
C3 0.063 0.085 1.793 0.000 0.000 0.000 -1.965 -2.899 -0.394 0.000
C4 1.046 -0.111 -0.579 0.000 0.000 0.000 -0.007 0.023 0.004 0.000
C5 -0.083 -0.129 -1.289 0.000 0.000 0.000 -0.051 -0.017 0.076 0.000
O6 -1.335 -0.061 -0.693 0.000 0.000 0.000 0.024 0.023 -0.085 0.000
C7 -2.373 0.043 -1.543 0.000 0.000 0.000 -0.014 -0.001 0.021 0.000
F8 -2.297 1.136 -2.303 0.000 0.000 0.000 -0.004 0.007 -0.012 0.000
F9 -3.478 0.102 -0.827 0.000 0.000 0.000 0.008 0.002 -0.007 0.000
F10 -2.458 -1.000 -2.371 0.000 0.000 0.000 0.011 -0.001 -0.002 0.000
H11 3.346 -0.068 0.671 0.000 0.000 0.000 0.003 0.029 -0.006 0.000
H12 2.696 0.075 2.396 0.000 0.000 0.000 0.009 -0.017 0.037 0.000
H13 0.406 0.155 2.823 0.000 0.000 0.000 -0.144 -0.234 0.003 0.000
H14 -0.776 -1.047 1.667 -0.194 -0.262 -0.029 2.657 3.589 0.437 0.734
H15 -0.546 0.959 1.566 0.000 0.000 0.000 -0.217 -0.263 -0.054 0.000
H16 1.944 -0.184 -1.178 0.000 0.000 0.000 0.012 0.006 -0.007 0.000
H17 -0.089 -0.211 -2.364 0.000 0.000 0.000 0.001 -0.002 -0.030 0.000

Sum of the work: 0.734 eV. Energy above the relaxed shape: 0.992 eV